Computed bond dissociation enthalpies of O=C1CCCN1S (gas phase, 298.15 K, from a machine-learned potential, ±0.019 eV)

bond: radicals formed; bond dissociation enthalpy (eV)
- N-S: O=C1CCC[N]1 + [SH]; 3.079
- S-H: O=C1CCCN1[S] + [H]; 3.243
- C-H: O=C1CC[CH]N1S + [H]; 4.082
- C-H: O=C1[CH]CCN1S + [H]; 4.118
- C-H: O=C1C[CH]CN1S + [H]; 4.267